## Calculated bond lengths and angles of CO[C@@H]1C[C@@H](C(N)=O)S[C@H](NC(C)=O)[C@H]1O (isolated molecules, atoms numbered as in the SMILES, hydrogens last)

| bond | length (Å) |
| --- | --- |
| C1-O2 | 1.416 |
| O2-C3 | 1.426 |
| C3-C4 | 1.524 |
| C4-C5 | 1.517 |
| C5-C6 | 1.526 |
| C6-N7 | 1.355 |
| C6=O8 | 1.215 |
| C5-S9 | 1.819 |
| S9-C10 | 1.833 |
| C10-N11 | 1.430 |
| N11-C12 | 1.364 |
| C12-C13 | 1.508 |
| C12=O14 | 1.217 |
| C10-C15 | 1.531 |
| C15-O16 | 1.409 |
| C15-C3 | 1.533 |

| angle | value (degrees) |
| --- | --- |
| C1-O2-C3 | 113.6 |
| O2-C3-C4 | 111.9 |
| O2-C3-C15 | 106.8 |
| C4-C3-C15 | 113.4 |
| C3-C4-C5 | 112.0 |
| C4-C5-C6 | 111.8 |
| C4-C5-S9 | 111.4 |
| C6-C5-S9 | 110.5 |
| C5-C6-N7 | 115.3 |
| C5-C6-O8 | 121.5 |
| N7-C6-O8 | 123.1 |
| C5-S9-C10 | 96.6 |
| S9-C10-N11 | 113.8 |
| S9-C10-C15 | 109.5 |